Proton affinities of CCCC(C)(C(=NO)NO)c1cnccc1C(O)O (computed, gas phase, 298.15 K, machine-learned potential, ±0.7 kcal/mol)

ion formed	atom	proton affinity (kcal/mol)
CCCC(C)(C(=NO)NO)c1c[nH+]ccc1C(O)O	N	230.7
CCCC(C)(C(NO)=[NH+]O)c1cnccc1C(O)O	N	223.8
CCCC(C)(C(=NO)N[OH2+])c1cnccc1C(O)O	O	198.6
CCCC(C)(C(=N[OH2+])NO)c1cnccc1C(O)O	O	197.9